## Calculated conformers (gas phase, atoms numbered as in the SMILES, hydrogens last, ±0.1 kcal/mol)

### COC[C@@H](O)[C@@H](O)Cc1ccc(F)cc1

conformer: shape | ΔE (kcal/mol)
1: C1-O2-C3-C4 -176°; O2-C3-C4-O5 55°; C3-C4-O5-H22 -44°; C3-C4-C6-O7 57°; C4-C6-O7-H24 174°; hydrogen bond O5-H···O2 2.18 Å | 0.00
2: C1-O2-C3-C4 179°; O2-C3-C4-O5 -53°; C3-C4-O5-H22 39°; C3-C4-C6-O7 63°; C4-C6-O7-H24 75°; hydrogen bond O5-H···O2 2.15 Å | 0.04
3: C1-O2-C3-C4 177°; O2-C3-C4-O5 -55°; C3-C4-O5-H22 40°; C3-C4-C6-O7 57°; C4-C6-O7-H24 176°; hydrogen bond O5-H···O2 2.17 Å | 0.27
4: C1-O2-C3-C4 -174°; O2-C3-C4-O5 -72°; C3-C4-O5-H22 86°; C3-C4-C6-O7 -68°; C4-C6-O7-H24 51°; hydrogen bond O5-H···O7 2.24 Å; hydrogen bond O7-H···O2 1.89 Å | 0.66
5: C1-O2-C3-C4 82°; O2-C3-C4-O5 53°; C3-C4-O5-H22 -34°; C3-C4-C6-O7 63°; C4-C6-O7-H24 76°; hydrogen bond O5-H···O2 2.18 Å | 0.76

### COC[C@@H](O)[C@H](O)Cc1ccc(F)cc1

1: C1-O2-C3-C4 -177°; O2-C3-C4-O5 54°; C3-C4-O5-H22 -41°; C3-C4-C6-O7 -62°; C4-C6-O7-H24 -49°; hydrogen bond O5-H···O2 2.17 Å; hydrogen bond O7-H···O5 2.26 Å | 0.00
2: C1-O2-C3-C4 -176°; O2-C3-C4-O5 54°; C3-C4-O5-H22 -40°; C3-C4-C6-O7 -66°; C4-C6-O7-H24 -44°; hydrogen bond O5-H···O2 2.16 Å; hydrogen bond O7-H···O5 2.18 Å | 1.25
3: C1-O2-C3-C4 180°; O2-C3-C4-O5 173°; C3-C4-O5-H22 80°; C3-C4-C6-O7 -70°; C4-C6-O7-H24 -171°; hydrogen bond O5-H···O7 2.15 Å | 1.34
4: C1-O2-C3-C4 -175°; O2-C3-C4-O5 56°; C3-C4-O5-H22 -47°; C3-C4-C6-O7 -173°; C4-C6-O7-H24 46°; hydrogen bond O5-H···O2 2.20 Å; hydrogen bond O7-H···O5 2.13 Å | 1.69
5: C1-O2-C3-C4 -177°; O2-C3-C4-O5 165°; C3-C4-O5-H22 165°; C3-C4-C6-O7 -170°; C4-C6-O7-H24 180°; hydrogen bond O5-H···O7 2.09 Å | 2.23

### c1cn(CSc2ccnc3nn[nH]c23)cn1

1: C2-N3-C4-S5 64°; N3-C4-S5-C6 69°; C4-S5-C6-C7 108° | 0.00
2: C2-N3-C4-S5 -103°; N3-C4-S5-C6 65°; C4-S5-C6-C7 100° | 0.34
3: C2-N3-C4-S5 64°; N3-C4-S5-C6 62°; C4-S5-C6-C7 -73° | 1.47